Computed reaction energies (gas phase, 298.15 K, from a machine-learned potential, ±0.03 eV):

reaction                                                                      heat of reaction (eV)
FC(F)(F)C1CCC(C2CC2)C1 + hydrogen ([H][H]) ⇌ CCCC1CCC(C(F)(F)F)C1             -1.554
FC(F)(F)C1CCC(C2CC2)C1 + methane (C) ⇌ CC1CCC(C2CC2)C1 + fluoroform (FC(F)F)  0.485